Electron affinities of radicals, computed (isolated molecules, 298.15 K, from a machine-learned potential, ±2 kJ/mol)

| radical | anion | electron affinity (kJ/mol) |
| --- | --- | --- |
| [NH]Cc1ccc(O)s1 | [NH-]Cc1ccc(O)s1 | 120.3 |
| NCc1ccc([O])s1 | NCc1ccc([O-])s1 | 203.6 |
| CC(C)(C)[C]1CC(C(N)=O)CCC1=O | CC(C)(C)[C-]1CC(C(N)=O)CCC1=O | 192.4 |
| CC(C)(C)C1C[C](C(N)=O)CCC1=O | CC(C)(C)C1C[C-](C(N)=O)CCC1=O | 172.3 |
| CC(C)(C)C1CC(C([NH])=O)CCC1=O | CC(C)(C)C1CC(C([NH-])=O)CCC1=O | 316.8 |
| CC(C)(C)C1CC(C(N)=O)C[CH]C1=O | CC(C)(C)C1CC(C(N)=O)C[CH-]C1=O | 171.6 |
| O=C[CH]SSCCO | O=C[CH-]SSCCO | 263.4 |
| [O]c1ccc(-c2ccccc2)nn1 | [O-]c1ccc(-c2ccccc2)nn1 | 300.9 |